## Proton affinities (computed, gas phase, 298.15 K, from a machine-learned potential, ±1.8 kJ/mol)

### NCCC(Cl)Cl

| ion formed | atom | proton affinity (kJ/mol) |
| --- | --- | --- |
| [NH3+]CCC(Cl)Cl | N | 907.0 |

### [SiH3]C1=NNCC1

| ion formed | atom | proton affinity (kJ/mol) |
| --- | --- | --- |
| [SiH3]C1=[NH+]NCC1 | N | 905.4 |
| [SiH3]C1=N[NH2+]CC1 | N | 903.6 |

### CP(C)C(CC#N)c1ccccc1

| ion formed | atom | proton affinity (kJ/mol) |
| --- | --- | --- |
| C[PH+](C)C(CC#N)c1ccccc1 | P | 947.2 |
| CP(C)C(CC#[NH+])c1ccccc1 | N | 822.3 |